## Conformers, calculated (isolated molecules, atoms numbered as in the SMILES, hydrogens last, from a machine-learned potential, ±0.1 kcal/mol)

### CC(=O)OCCCS

conformer: shape | relative energy (kcal/mol)
- 1: C1-C2-O4-C5 -179°; C2-O4-C5-C6 -83°; O4-C5-C6-C7 -60°; C5-C6-C7-S8 -65°; C6-C7-S8-H18 -68° | 0.00
- 2: C1-C2-O4-C5 -180°; C2-O4-C5-C6 179°; O4-C5-C6-C7 -63°; C5-C6-C7-S8 179°; C6-C7-S8-H18 63° | 0.30
- 3: C1-C2-O4-C5 180°; C2-O4-C5-C6 180°; O4-C5-C6-C7 64°; C5-C6-C7-S8 176°; C6-C7-S8-H18 65° | 0.39
- 4: C1-C2-O4-C5 180°; C2-O4-C5-C6 -84°; O4-C5-C6-C7 -60°; C5-C6-C7-S8 178°; C6-C7-S8-H18 62° | 0.55
- 5: C1-C2-O4-C5 180°; C2-O4-C5-C6 -101°; O4-C5-C6-C7 67°; C5-C6-C7-S8 176°; C6-C7-S8-H18 64° | 0.72

18
CC(=O)OCCCS conformer 1, 0.00 kcal/mol
C 0.24 0.74 2.91
C -0.45 -0.01 1.81
O -0.95 -1.10 1.92
O -0.45 0.70 0.67
C -1.11 0.08 -0.45
C -0.18 -0.89 -1.16
C 1.09 -0.23 -1.69
S 0.80 0.99 -3.00
H 0.21 0.16 3.82
H 1.28 0.93 2.63
H -0.24 1.70 3.06
H -2.00 -0.42 -0.10
H -1.37 0.91 -1.10
H 0.09 -1.68 -0.46
H -0.73 -1.35 -1.98
H 1.58 0.33 -0.90
H 1.79 -0.98 -2.05
H 0.39 0.12 -3.93

18
CC(=O)OCCCS conformer 2, 0.30 kcal/mol
C -1.86 -2.00 1.54
C -1.86 -0.86 0.57
O -2.83 -0.24 0.21
O -0.61 -0.60 0.13
C -0.51 0.49 -0.80
C 0.95 0.65 -1.16
C 1.80 1.02 0.04
S 3.56 1.19 -0.35
H -1.23 -1.76 2.39
H -1.45 -2.89 1.06
H -2.88 -2.19 1.87
H -0.92 1.39 -0.34
H -1.12 0.26 -1.68
H 1.02 1.42 -1.93
H 1.32 -0.28 -1.61
H 1.76 0.23 0.79
H 1.44 1.94 0.50
H 3.43 2.22 -1.21

18
CC(=O)OCCCS conformer 3, 0.39 kcal/mol
C 0.68 1.80 -2.40
C -0.38 0.89 -1.86
O -1.48 0.75 -2.33
O 0.05 0.23 -0.77
C -0.91 -0.67 -0.19
C -0.26 -1.32 1.00
C 0.09 -0.32 2.10
S 0.78 -1.10 3.59
H 0.96 2.53 -1.64
H 0.32 2.31 -3.28
H 1.58 1.23 -2.63
H -1.20 -1.40 -0.94
H -1.80 -0.10 0.09
H 0.65 -1.84 0.68
H -0.94 -2.07 1.40
H 0.78 0.43 1.73
H -0.81 0.19 2.44
H 1.89 -1.56 3.01

18
CC(=O)OCCCS conformer 4, 0.55 kcal/mol
C -1.19 -0.01 2.77
C -0.31 -0.64 1.73
O 0.77 -1.13 1.93
O -0.89 -0.60 0.52
C -0.13 -1.17 -0.56
C 0.87 -0.18 -1.12
C 0.20 1.07 -1.66
S 1.37 2.31 -2.28
H -0.72 -0.11 3.74
H -1.33 1.04 2.53
H -2.16 -0.49 2.77
H 0.37 -2.07 -0.21
H -0.88 -1.43 -1.31
H 1.59 0.09 -0.35
H 1.42 -0.67 -1.92
H -0.52 0.83 -2.45
H -0.35 1.58 -0.87
H 1.90 1.56 -3.25

### CC(=O)OCCC[N+](=O)[O-]

- 1: C1-C2-O4-C5 175°; C2-O4-C5-C6 -80°; O4-C5-C6-C7 -59°; C5-C6-C7-N8 71°; C6-C7-N8-O9 46° | 0.00
- 2: C1-C2-O4-C5 179°; C2-O4-C5-C6 82°; O4-C5-C6-C7 56°; C5-C6-C7-N8 63°; C6-C7-N8-O9 32° | 0.47
- 3: C1-C2-O4-C5 -175°; C2-O4-C5-C6 162°; O4-C5-C6-C7 -63°; C5-C6-C7-N8 72°; C6-C7-N8-O9 -123° | 0.78
- 4: C1-C2-O4-C5 180°; C2-O4-C5-C6 80°; O4-C5-C6-C7 179°; C5-C6-C7-N8 -62°; C6-C7-N8-O9 113° | 1.10
- 5: C1-C2-O4-C5 -179°; C2-O4-C5-C6 180°; O4-C5-C6-C7 62°; C5-C6-C7-N8 177°; C6-C7-N8-O9 -88° | 1.24

19
CC(=O)OCCC[N+](=O)[O-] conformer 1, 0.00 kcal/mol
C -0.64 1.54 2.14
C -1.15 0.93 0.87
O -2.20 0.35 0.73
O -0.26 1.10 -0.13
C -0.59 0.46 -1.36
C -0.25 -1.02 -1.32
C 1.21 -1.28 -1.05
N 1.59 -0.96 0.37
O 0.86 -1.37 1.25
O 2.63 -0.35 0.54
H -0.30 2.55 1.96
H -1.43 1.53 2.89
H 0.20 0.95 2.49
H 0.00 0.98 -2.11
H -1.65 0.60 -1.57
H -0.87 -1.52 -0.58
H -0.49 -1.45 -2.30
H 1.45 -2.34 -1.16
H 1.88 -0.69 -1.67

19
CC(=O)OCCC[N+](=O)[O-] conformer 2, 0.47 kcal/mol
C -0.09 -3.00 0.62
C -0.82 -1.78 0.14
O -1.99 -1.55 0.32
O 0.01 -0.96 -0.54
C -0.59 0.23 -1.06
C -0.69 1.31 -0.00
C 0.64 1.64 0.63
N 1.61 2.21 -0.35
O 1.17 2.88 -1.28
O 2.80 1.99 -0.15
H 0.73 -2.70 1.28
H 0.35 -3.53 -0.23
H -0.78 -3.65 1.15
H 0.06 0.54 -1.88
H -1.58 -0.00 -1.46
H -1.37 0.97 0.79
H -1.12 2.20 -0.45
H 0.54 2.41 1.40
H 1.14 0.78 1.06

19
CC(=O)OCCC[N+](=O)[O-] conformer 3, 0.78 kcal/mol
C 2.22 0.61 -1.65
C 1.94 0.04 -0.30
O 2.70 0.01 0.64
O 0.68 -0.45 -0.24
C 0.25 -0.93 1.04
C -1.26 -1.00 1.00
C -1.91 0.36 0.79
N -1.72 0.85 -0.62
O -1.18 1.93 -0.77
O -2.14 0.14 -1.51
H 1.51 1.42 -1.84
H 3.24 0.97 -1.69
H 2.06 -0.15 -2.41
H 0.60 -0.24 1.81
H 0.69 -1.90 1.23
H -1.59 -1.68 0.22
H -1.61 -1.39 1.95
H -1.50 1.13 1.43
H -2.99 0.30 0.92

19
CC(=O)OCCC[N+](=O)[O-] conformer 4, 1.10 kcal/mol
C -3.27 0.97 0.67
C -1.95 0.88 -0.03
O -1.45 1.74 -0.70
O -1.37 -0.32 0.18
C -0.10 -0.52 -0.45
C 1.00 0.14 0.35
C 2.36 -0.07 -0.29
N 2.69 -1.53 -0.34
O 2.74 -2.06 -1.43
O 2.85 -2.09 0.74
H -3.13 0.82 1.74
H -3.71 1.94 0.48
H -3.93 0.18 0.31
H -0.14 -0.11 -1.46
H 0.02 -1.60 -0.50
H 0.82 1.21 0.40
H 1.01 -0.26 1.36
H 3.15 0.39 0.30
H 2.40 0.28 -1.32

### CC(=O)OCCCc1ccc(C)cc1

- 1: C1-C2-O4-C5 175°; C2-O4-C5-C6 -75°; O4-C5-C6-C7 -55°; C5-C6-C7-C8 75°; C6-C7-C8-C9 -123° | 0.00
- 2: C1-C2-O4-C5 -179°; C2-O4-C5-C6 179°; O4-C5-C6-C7 -61°; C5-C6-C7-C8 -59°; C6-C7-C8-C9 -78° | 0.07
- 3: C1-C2-O4-C5 -180°; C2-O4-C5-C6 -83°; O4-C5-C6-C7 -58°; C5-C6-C7-C8 -61°; C6-C7-C8-C9 -78° | 0.12
- 4: C1-C2-O4-C5 -180°; C2-O4-C5-C6 -177°; O4-C5-C6-C7 63°; C5-C6-C7-C8 178°; C6-C7-C8-C9 -97° | 0.68
- 5: C1-C2-O4-C5 -179°; C2-O4-C5-C6 82°; O4-C5-C6-C7 -180°; C5-C6-C7-C8 -61°; C6-C7-C8-C9 107° | 0.69